Reaction energies (calculated, isolated molecules, 298.15 K, ±0.6 kcal/mol)

reaction: type, reaction enthalpy (kcal/mol)
CC#CCC(=S)OCS + ClCl (chlorine) ⇌ CC#CC(Cl)C(=S)OCS + Cl (hydrogen chloride): chlorination of a saturated carbon, -24.3
CC(C)C(C)(C)CN + ClCl (chlorine) ⇌ CC(CCl)C(C)(C)CN + Cl (hydrogen chloride): chlorination of a saturated carbon, -28.7
NC(=O)CC(=S)Cl + O (water) ⇌ N (ammonia) + O=C(O)CC(=S)Cl: hydrolysis of the C(=O)-N bond, 1.1